## Deprotonation enthalpies of CC(=O)NC(C)CC(N)=O (computed, isolated molecules, 298.15 K, machine-learned potential, ±0.5 kcal/mol)

{"ion_formed": "CC(=O)[N-]C(C)CC(N)=O", "atom": "N", "deprotonation_enthalpy_kcal_per_mol": 345.6}
{"ion_formed": "CC(=O)NC(C)CC([NH-])=O", "atom": "N", "deprotonation_enthalpy_kcal_per_mol": 346.9}
{"ion_formed": "CC(=O)NC(C)[CH-]C(N)=O", "atom": "C", "deprotonation_enthalpy_kcal_per_mol": 361.4}
{"ion_formed": "[CH2-]C(=O)NC(C)CC(N)=O", "atom": "C", "deprotonation_enthalpy_kcal_per_mol": 363.6}